Calculated conformers (isolated molecules, atoms numbered as in the SMILES, hydrogens last, ±0.4 kJ/mol)

N#C[C@@H](N[C@H]1SCCC[C@@H]1Cl)[C@H]1C[C@@](N)([N+](=O)[O-])C1:

| conformer | shape | ΔE (kJ/mol) |
| --- | --- | --- |
| 1 | C2-C3-N4-C5 -75°; C3-N4-C5-S6 -62°; C2-C3-C12-C13 63°; C13-C14-N15-H33 70°; C13-C14-N16-O17 49°; N4 on C5 equatorial; Cl11 on C10 equatorial | 0.0 |
| 2 | C2-C3-N4-C5 59°; C3-N4-C5-S6 101°; C2-C3-C12-C13 -44°; C13-C14-N15-H33 -171°; C13-C14-N16-O17 -33°; N4 on C5 equatorial; Cl11 on C10 equatorial | 3.8 |
| 3 | C2-C3-N4-C5 -178°; C3-N4-C5-S6 68°; C2-C3-C12-C13 158°; C13-C14-N15-H33 -171°; C13-C14-N16-O17 -145°; N4 on C5 equatorial; Cl11 on C10 equatorial | 4.3 |
| 4 | C2-C3-N4-C5 -58°; C3-N4-C5-S6 128°; C2-C3-C12-C13 -56°; C13-C14-N15-H33 69°; C13-C14-N16-O17 140°; N4 on C5 equatorial; Cl11 on C10 equatorial | 5.5 |
| 5 | C2-C3-N4-C5 63°; C3-N4-C5-S6 121°; C2-C3-C12-C13 68°; C13-C14-N15-H33 69°; C13-C14-N16-O17 -129°; N4 on C5 axial; Cl11 on C10 axial | 10.4 |

N#C[C@@H](NO)C(=O)N[C@@H]1C[C@@H]2N[C@H]3S[C@@H](F)S[C@]213:

| conformer | shape | ΔE (kJ/mol) |
| --- | --- | --- |
| 1 | C2-C3-N4-O5 68°; C3-N4-O5-H21 -122°; C2-C3-C6-O7 -178°; C3-C6-N8-C9 -175°; C6-N8-C9-C10 -179° | 0.0 |
| 2 | C2-C3-N4-O5 67°; C3-N4-O5-H21 -123°; C2-C3-C6-O7 -177°; C3-C6-N8-C9 -177°; C6-N8-C9-C10 -156° | 6.7 |
| 3 | C2-C3-N4-O5 55°; C3-N4-O5-H21 122°; C2-C3-C6-O7 13°; C3-C6-N8-C9 163°; C6-N8-C9-C10 28° | 12.3 |
| 4 | C2-C3-N4-O5 -162°; C3-N4-O5-H21 -124°; C2-C3-C6-O7 89°; C3-C6-N8-C9 -180°; C6-N8-C9-C10 -72° | 12.4 |
| 5 | C2-C3-N4-O5 -68°; C3-N4-O5-H21 -124°; C2-C3-C6-O7 37°; C3-C6-N8-C9 -174°; C6-N8-C9-C10 -72° | 21.4 |

N#C[C@@H](Nc1cncc(OC(F)(F)F)c1)C(F)(F)n1cnnc1:

| conformer | shape | ΔE (kJ/mol) |
| --- | --- | --- |
| 1 | C2-C3-N4-C5 -125°; C3-N4-C5-C6 146°; C8-C9-O10-C11 -174°; C9-O10-C11-F12 -64°; C2-C3-C16-F17 174° | 0.0 |
| 2 | C2-C3-N4-C5 -122°; C3-N4-C5-C6 147°; C8-C9-O10-C11 5°; C9-O10-C11-F12 59°; C2-C3-C16-F17 57° | 0.3 |
| 3 | C2-C3-N4-C5 71°; C3-N4-C5-C6 128°; C8-C9-O10-C11 173°; C9-O10-C11-F12 -177°; C2-C3-C16-F17 176° | 0.4 |
| 4 | C2-C3-N4-C5 -127°; C3-N4-C5-C6 149°; C8-C9-O10-C11 7°; C9-O10-C11-F12 177°; C2-C3-C16-F17 175° | 1.1 |
| 5 | C2-C3-N4-C5 -124°; C3-N4-C5-C6 -35°; C8-C9-O10-C11 -179°; C9-O10-C11-F12 -62°; C2-C3-C16-F17 57° | 1.9 |

N#C[C@@H](Nc1cnsc1N(/C=N/[C@@H]1CCNC1)B(O)O)C(=O)CN:

| conformer | shape | ΔE (kJ/mol) |
| --- | --- | --- |
| 1 | C2-C3-N4-C5 54°; C3-N4-C5-C6 91°; S8-C9-N10-C11 131°; C9-N10-C11-N12 172°; C11-N12-C13-C14 -124°; hydrogen bond O20-H···N12 1.81 Å | 0.0 |
| 2 | C2-C3-N4-C5 -175°; C3-N4-C5-C6 90°; S8-C9-N10-C11 124°; C9-N10-C11-N12 13°; C11-N12-C13-C14 -122°; hydrogen bond N4-H···N12 2.01 Å | 8.9 |
| 3 | C2-C3-N4-C5 69°; C3-N4-C5-C6 -15°; S8-C9-N10-C11 -56°; C9-N10-C11-N12 174°; C11-N12-C13-C14 47°; hydrogen bond O19-H···N12 1.80 Å; hydrogen bond O20-H···O22 2.11 Å | 29.0 |

N#C[C@@H](Nc1cnsc1N(/C=N/[C@H]1CCNC1)B(O)O)C(=O)CN:

| conformer | shape | ΔE (kJ/mol) |
| --- | --- | --- |
| 1 | C2-C3-N4-C5 179°; C3-N4-C5-C6 31°; S8-C9-N10-C11 95°; C9-N10-C11-N12 -178°; C11-N12-C13-C14 119°; hydrogen bond N4-H···N24 2.26 Å; hydrogen bond O20-H···N12 1.80 Å; hydrogen bond N24-H···O19 2.23 Å | 0.0 |
| 2 | C2-C3-N4-C5 53°; C3-N4-C5-C6 95°; S8-C9-N10-C11 125°; C9-N10-C11-N12 8°; C11-N12-C13-C14 127°; hydrogen bond N4-H···N12 2.01 Å | 17.4 |
| 3 | C2-C3-N4-C5 -172°; C3-N4-C5-C6 -178°; S8-C9-N10-C11 74°; C9-N10-C11-N12 -1°; C11-N12-C13-C14 118° | 22.4 |
| 4 | C2-C3-N4-C5 -137°; C3-N4-C5-C6 136°; S8-C9-N10-C11 -90°; C9-N10-C11-N12 -7°; C11-N12-C13-C14 119° | 27.4 |
| 5 | C2-C3-N4-C5 62°; C3-N4-C5-C6 -1°; S8-C9-N10-C11 -121°; C9-N10-C11-N12 -10°; C11-N12-C13-C14 -144°; hydrogen bond N4-H···N12 2.05 Å | 44.5 |

N#C[C@@H](Nc1cnsc1N(/C=N\[C@@H]1CCNC1)B(O)O)C(=O)CN:

| conformer | shape | ΔE (kJ/mol) |
| --- | --- | --- |
| 1 | C2-C3-N4-C5 -177°; C3-N4-C5-C6 25°; S8-C9-N10-C11 72°; C9-N10-C11-N12 38°; C11-N12-C13-C14 -103°; hydrogen bond N4-H···N24 2.29 Å | 0.0 |
| 2 | C2-C3-N4-C5 -171°; C3-N4-C5-C6 7°; S8-C9-N10-C11 -130°; C9-N10-C11-N12 34°; C11-N12-C13-C14 177° | 14.3 |